Calculated conformers (gas phase, atoms numbered as in the SMILES, hydrogens last, machine-learned potential, ±0.4 kJ/mol)

Cc1ccc(/C=C/N(C)CC(N)=O)cc1

conformer: shape, relative energy (kJ/mol)
1: C4-C5-C6-C7 163°; C6-C7-N8-C9 2°; C7-N8-C10-C11 -78°; N8-C10-C11-N12 21°; C10-C11-N12-H28 8°, 0.0
2: C4-C5-C6-C7 -161°; C6-C7-N8-C9 -2°; C7-N8-C10-C11 78°; N8-C10-C11-N12 -21°; C10-C11-N12-H28 -8°, 0.0
3: C4-C5-C6-C7 165°; C6-C7-N8-C9 147°; C7-N8-C10-C11 -75°; N8-C10-C11-N12 -29°; C10-C11-N12-H28 173°, 0.9
4: C4-C5-C6-C7 17°; C6-C7-N8-C9 149°; C7-N8-C10-C11 -76°; N8-C10-C11-N12 -27°; C10-C11-N12-H28 173°, 1.4
5: C4-C5-C6-C7 -160°; C6-C7-N8-C9 11°; C7-N8-C10-C11 146°; N8-C10-C11-N12 -25°; C10-C11-N12-H28 -179°, 2.9

Cc1ccc(/C=C\N(C)CC(N)=O)cc1

1: C4-C5-C6-C7 -153°; C6-C7-N8-C9 179°; C7-N8-C10-C11 -150°; N8-C10-C11-N12 15°; C10-C11-N12-H28 2°, 0.0
2: C4-C5-C6-C7 52°; C6-C7-N8-C9 165°; C7-N8-C10-C11 57°; N8-C10-C11-N12 -147°; C10-C11-N12-H28 29°, 2.5
3: C4-C5-C6-C7 -133°; C6-C7-N8-C9 9°; C7-N8-C10-C11 83°; N8-C10-C11-N12 -25°; C10-C11-N12-H28 -171°, 2.8
4: C4-C5-C6-C7 40°; C6-C7-N8-C9 26°; C7-N8-C10-C11 -83°; N8-C10-C11-N12 13°; C10-C11-N12-H28 177°, 5.4
5: C4-C5-C6-C7 -84°; C6-C7-N8-C9 14°; C7-N8-C10-C11 139°; N8-C10-C11-N12 -23°; C10-C11-N12-H28 5°, 6.3

C=C[C@H](N/C=C/c1ccc(N)cc1)NC(C)=O

1: C1-C2-C3-N4 145°; C2-C3-N4-C5 -67°; C3-N4-C5-C6 -137°; C5-C6-C7-C8 -164°; C9-C10-N11-H27 -155°, 0.0
2: C1-C2-C3-N4 -11°; C2-C3-N4-C5 176°; C3-N4-C5-C6 142°; C5-C6-C7-C8 -163°; C9-C10-N11-H27 155°, 2.0
3: C1-C2-C3-N4 -123°; C2-C3-N4-C5 161°; C3-N4-C5-C6 9°; C5-C6-C7-C8 -20°; C9-C10-N11-H27 157°, 3.0
4: C1-C2-C3-N4 125°; C2-C3-N4-C5 154°; C3-N4-C5-C6 11°; C5-C6-C7-C8 164°; C9-C10-N11-H27 155°, 3.1
5: C1-C2-C3-N4 -9°; C2-C3-N4-C5 -78°; C3-N4-C5-C6 23°; C5-C6-C7-C8 -6°; C9-C10-N11-H27 -28°, 4.5

C=C[C@H](N/C=C\c1ccc(N)cc1)NC(C)=O

1: C1-C2-C3-N4 11°; C2-C3-N4-C5 171°; C3-N4-C5-C6 -158°; C5-C6-C7-C8 150°; C9-C10-N11-H27 -27°, 0.0
2: C1-C2-C3-N4 -16°; C2-C3-N4-C5 -69°; C3-N4-C5-C6 -148°; C5-C6-C7-C8 146°; C9-C10-N11-H27 157°, 1.3
3: C1-C2-C3-N4 -135°; C2-C3-N4-C5 58°; C3-N4-C5-C6 150°; C5-C6-C7-C8 -146°; C9-C10-N11-H27 -27°, 2.0
4: C1-C2-C3-N4 -129°; C2-C3-N4-C5 177°; C3-N4-C5-C6 152°; C5-C6-C7-C8 -146°; C9-C10-N11-H27 157°, 2.5
5: C1-C2-C3-N4 -132°; C2-C3-N4-C5 164°; C3-N4-C5-C6 -149°; C5-C6-C7-C8 -135°; C9-C10-N11-H27 27°, 4.0

CC(=O)c1cccc2ccc(S(C)(=O)=O)cc12

1: C1-C2-C4-C5 -26°; C10-C11-S12-C13 -101°, 0.0
2: C1-C2-C4-C5 -15°; C10-C11-S12-C13 92°, 2.8
3: C1-C2-C4-C5 140°; C10-C11-S12-C13 -81°, 7.5

CC(C)/C=C/P

1: C1-C2-C4-C5 117°; C4-C5-P6-H16 -17°, 0.0
2: C1-C2-C4-C5 -124°; C4-C5-P6-H16 -17°, 1.0